## Conformers of C[C@@](N)(O)C1CCC1 (calculated, gas phase, atoms numbered as in the SMILES, hydrogens last, ±0.1 kcal/mol)

{"conformer": "1", "shape": "C1-C2-N3-H12 179°; C1-C2-O4-H14 53°; C1-C2-C5-C6 -68°", "delta_e_kcal_per_mol": 0.00}
{"conformer": "2", "shape": "C1-C2-N3-H12 171°; C1-C2-O4-H14 66°; C1-C2-C5-C6 171°", "delta_e_kcal_per_mol": 0.53}
{"conformer": "3", "shape": "C1-C2-N3-H12 -167°; C1-C2-O4-H14 -76°; C1-C2-C5-C6 -71°", "delta_e_kcal_per_mol": 0.76}
{"conformer": "4", "shape": "C1-C2-N3-H12 42°; C1-C2-O4-H14 -165°; C1-C2-C5-C6 -51°", "delta_e_kcal_per_mol": 1.26}
{"conformer": "5", "shape": "C1-C2-N3-H12 -172°; C1-C2-O4-H14 -71°; C1-C2-C5-C6 51°", "delta_e_kcal_per_mol": 1.70}